## Enthalpies of homolysis of C=CC(OC(C)=O)C(=O)OC (calculated, isolated molecules, 298.15 K, machine-learned potential, ±0.02 eV)

bond: radicals formed; enthalpy of homolysis (eV)
- C-H: [CH]=CC(OC(C)=O)C(=O)OC + [H]; 4.858
- C-H: C=[C]C(OC(C)=O)C(=O)OC + [H]; 4.798
- C-O: C=CC([O])C(=O)OC + C[C]=O; 4.441
- C-O: C=CC([C]=O)OC(C)=O + C[O]; 4.351
- C-H: [CH2]OC(=O)C(C=C)OC(C)=O + [H]; 4.337
- C-H: [CH2]C(=O)OC(C=C)C(=O)OC + [H]; 4.285
- C-C: C=CC(O[C]=O)C(=O)OC + [CH3]; 4.168
- C-C: [CH]=C + COC(=O)[CH]OC(C)=O; 4.055
- C-O: C=CC(OC(C)=O)C([O])=O + [CH3]; 3.892
- C-H: C=C[C](OC(C)=O)C(=O)OC + [H]; 3.532
- C-C: C=C[CH]OC(C)=O + CO[C]=O; 3.263
- C-O: C=C[CH]C(=O)OC + CC([O])=O; 2.968